**Heats of reaction, calculated (gas phase, 298.15 K, from a machine-learned potential, ±0.7 kcal/mol)**

| reaction | heat of reaction (kcal/mol) | Gibbs energy of reaction (kcal/mol) |
| --- | --- | --- |
| C=CCC(=O)c1cccc(S(C)(=O)=O)c1 + hydrogen ([H][H]) = C=CCC(O)c1cccc(S(C)(=O)=O)c1 | -14.9 | -6.2 |
| CC(O)=CC(F)F + water (O) = CC(O)(O)CC(F)F | -16.8 | -5.0 |
| CC(C)C12CCNC1OCC2 + chlorine (ClCl) = CC(C)C12CCOC1NC(Cl)C2 + hydrogen chloride (Cl) | -34.1 | -33.4 |
| CCC1CCCC(OC(C)=O)N1 + water (O) = acetic acid (CC(=O)O) + CCC1CCCC(O)N1 | 3.4 | 1.3 |